Calculated geometry and vibrations of Nc1nsc(C(F)(F)S(N)(=O)=O)n1, C3H4F2N4O2S2 (gas phase, Å, at the energy minimum):

Vibrational wavenumbers, cm⁻¹: 37, 66, 91, 140, 196, 203, 257, 272, 292, 320, 333, 364, 387, 410, 460, 473, 512, 528, 568, 610, 620, 658, 695, 755, 775, 864, 891, 922, 1034, 1117, 1124, 1138, 1184, 1242, 1281, 1397, 1454, 1507, 1577, 1604, 1656, 3496, 3601, 3625, 3720
Zero-point energy: 63.6 kcal/mol
Entropy at 298.15 K (vibrations below 60 cm^-1 counted as 60): 458.9 J/(mol K)
Rotational constants (GHz): 1.163, 0.485, 0.415

17
Nc1nsc(C(F)(F)S(N)(=O)=O)n1
H 0.8069 -1.9758 -2.1081
O -2.1492 -0.8889 -0.9680
S -0.5955 2.3691 0.8237
N -0.0411 1.7951 2.2572
S -1.0577 -0.8137 -1.8722
F 0.9574 0.8051 -2.1154
C -0.0603 0.9926 -0.0122
C -0.2352 0.7884 -1.4859
N 0.0434 -1.9185 -1.4492
N 0.5193 0.1127 0.7642
O -1.2066 -0.8606 -3.2820
C 0.5082 0.6175 2.0392
H 0.8592 0.1824 3.9695
H 0.3426 -1.8124 -0.4858
H 1.1847 -1.0794 2.8816
N 1.1134 -0.0904 3.0371
F -0.9896 1.7768 -1.9938